## Deprotonation enthalpies of Cc1cccnc1S (computed, isolated molecules, 298.15 K, from a machine-learned potential, ±0.5 kcal/mol)

| ion formed | atom | deprotonation enthalpy (kcal/mol) |
| --- | --- | --- |
| Cc1cccnc1[S-] | S | 340.1 |